## Enthalpies of homolysis, computed (isolated molecules, 298.15 K, some bonds left out, ±2 kJ/mol)

### CCOCc1nsc([N+](=O)[O-])n1

| bond | radicals formed | enthalpy of homolysis (kJ/mol) |
| --- | --- | --- |
| C-H | [CH2]COCc1nsc([N+](=O)[O-])n1 + hydrogen atom, [H] | 430 |
| C-C | [CH2]OCC + O=[N+]([O-])c1n[c]ns1 | 429 |
| C-H | C[CH]OCc1nsc([N+](=O)[O-])n1 + hydrogen atom, [H] | 399 |
| C-C | methyl radical, [CH3] + [CH2]OCc1nsc([N+](=O)[O-])n1 | 368 |
| C-O | ethyl radical, [CH2]C + [O]Cc1nsc([N+](=O)[O-])n1 | 365 |
| C-H | CCO[CH]c1nsc([N+](=O)[O-])n1 + hydrogen atom, [H] | 353 |
| C-O | CC[O] + [CH2]c1nsc([N+](=O)[O-])n1 | 308 |

### CCOCn1cnnn1

| bond | radicals formed | enthalpy of homolysis (kJ/mol) |
| --- | --- | --- |
| C-H | CCOCn1[c]nnn1 + hydrogen atom, [H] | 507 |
| C-H | [CH2]COCn1cnnn1 + hydrogen atom, [H] | 430 |
| C-N | [CH2]OCC + C1=NN=N[N]1 | 411 |
| C-H | C[CH]OCn1cnnn1 + hydrogen atom, [H] | 406 |
| C-H | CCO[CH]n1cnnn1 + hydrogen atom, [H] | 398 |
| C-C | methyl radical, [CH3] + [CH2]OCn1cnnn1 | 375 |
| C-O | ethyl radical, [CH2]C + [O]Cn1cnnn1 | 372 |
| C-O | CC[O] + [CH2]n1cnnn1 | 352 |

### CCON=Cn1cnnc1N

| bond | radicals formed | enthalpy of homolysis (kJ/mol) |
| --- | --- | --- |
| C-H | CCON=Cn1[c]nnc1N + hydrogen atom, [H] | 494 |
| C-N | CCON=Cn1[c]nnc1 + amino radical, [NH2] | 474 |
| C-H | CCON=[C]n1cnnc1N + hydrogen atom, [H] | 450 |
| C-H | [CH2]CON=Cn1cnnc1N + hydrogen atom, [H] | 430 |
| C-H | C[CH]ON=Cn1cnnc1N + hydrogen atom, [H] | 406 |
| C-C | methyl radical, [CH3] + [CH2]ON=Cn1cnnc1N | 375 |
| N-H | CCON=Cn1cnnc1[NH] + hydrogen atom, [H] | 373 |
| C-N | [CH]=NOCC + NC1=NN=C[N]1 | 333 |
| C-O | ethyl radical, [CH2]C + Nc1nncn1C=N[O] | 294 |
| N-O | CC[O] + [N]=Cn1cnnc1N | 239 |

### CCOc1[nH]c2c(c1CCS(N)(=O)=O)CC(F)(C(=O)OC)CO2

| bond | radicals formed | enthalpy of homolysis (kJ/mol) |
| --- | --- | --- |
| C-C | CCOc1[c]c2c([nH]1)OCC(F)(C(=O)OC)C2 + [CH2]CS(N)(=O)=O | 456 |
| N-H | CCOc1[nH]c2c(c1CCS([NH])(=O)=O)CC(F)(C(=O)OC)CO2 + hydrogen atom, [H] | 454 |
| C-O | CC[O] + COC(=O)C1(F)COc2[nH][c]c(CCS(N)(=O)=O)c2C1 | 439 |
| C-F | CCOc1[nH]c2c(c1CCS(N)(=O)=O)C[C](C(=O)OC)CO2 + fluorine atom, [F] | 436 |
| C-H | [CH2]COc1[nH]c2c(c1CCS(N)(=O)=O)CC(F)(C(=O)OC)CO2 + hydrogen atom, [H] | 430 |
| C-H | [CH2]OC(=O)C1(F)COc2[nH]c(OCC)c(CCS(N)(=O)=O)c2C1 + hydrogen atom, [H] | 418 |
| C-O | CCOc1[nH]c2c(c1CCS(N)(=O)=O)CC(F)([C]=O)CO2 + methoxy radical, C[O] | 416 |
| C-H | CCOc1[nH]c2c(c1C[CH]S(N)(=O)=O)CC(F)(C(=O)OC)CO2 + hydrogen atom, [H] | 415 |
| C-H | C[CH]Oc1[nH]c2c(c1CCS(N)(=O)=O)CC(F)(C(=O)OC)CO2 + hydrogen atom, [H] | 405 |
| C-H | CCOc1[nH]c2c(c1CCS(N)(=O)=O)CC(F)(C(=O)OC)[CH]O2 + hydrogen atom, [H] | 402 |
| C-C | CCOc1[nH]c2c(c1CCS(N)(=O)=O)C[C](F)CO2 + CO[C]=O | 379 |
| C-C | methyl radical, [CH3] + [CH2]Oc1[nH]c2c(c1CCS(N)(=O)=O)CC(F)(C(=O)OC)CO2 | 378 |
| C-H | CCOc1[nH]c2c(c1[CH]CS(N)(=O)=O)CC(F)(C(=O)OC)CO2 + hydrogen atom, [H] | 363 |
| C-H | CCOc1[nH]c2c(c1CCS(N)(=O)=O)[CH]C(F)(C(=O)OC)CO2 + hydrogen atom, [H] | 356 |
| C-C | [CH2]c1c(OCC)[nH]c2c1CC(F)(C(=O)OC)CO2 + [CH2]S(N)(=O)=O | 343 |
| N-S | CCOc1[nH]c2c(c1CC[S](=O)=O)CC(F)(C(=O)OC)CO2 + amino radical, [NH2] | 330 |
| C-S | [CH2]Cc1c(OCC)[nH]c2c1CC(F)(C(=O)OC)CO2 + N[S](=O)=O | 327 |
| C-O | CCOc1[nH]c2c(c1CCS(N)(=O)=O)CC(F)(C([O])=O)CO2 + methyl radical, [CH3] | 320 |
| N-H | CCOC1=C(CCS(N)(=O)=O)C2=C([N]1)OCC(F)(C(=O)OC)C2 + hydrogen atom, [H] | 295 |
| C-O | ethyl radical, [CH2]C + COC(=O)C1(F)COc2[nH]c([O])c(CCS(N)(=O)=O)c2C1 | 174 |

### CCOc1[nH]cnc1S(C)(=O)=O

| bond | radicals formed | enthalpy of homolysis (kJ/mol) |
| --- | --- | --- |
| C-H | CCOc1[nH][c]nc1S(C)(=O)=O + hydrogen atom, [H] | 490 |
| C-O | CC[O] + CS(=O)(=O)c1[c][nH]cn1 | 465 |
| C-H | [CH2]S(=O)(=O)c1nc[nH]c1OCC + hydrogen atom, [H] | 439 |
| C-H | [CH2]COc1[nH]cnc1S(C)(=O)=O + hydrogen atom, [H] | 429 |
| C-H | C[CH]Oc1[nH]cnc1S(C)(=O)=O + hydrogen atom, [H] | 408 |
| C-C | methyl radical, [CH3] + [CH2]Oc1[nH]cnc1S(C)(=O)=O | 384 |
| C-S | CCOc1[c]nc[nH]1 + C[S](=O)=O | 367 |
| N-H | CCOC1=C(S(C)(=O)=O)N=C[N]1 + hydrogen atom, [H] | 357 |
| C-S | CCOc1[nH]cnc1[S](=O)=O + methyl radical, [CH3] | 314 |
| C-O | ethyl radical, [CH2]C + CS(=O)(=O)c1nc[nH]c1[O] | 240 |

### CCOc1[nH]ncc1C

| bond | radicals formed | enthalpy of homolysis (kJ/mol) |
| --- | --- | --- |
| C-H | CCOc1[nH]n[c]c1C + hydrogen atom, [H] | 486 |
| C-C | CCOc1[c]cn[nH]1 + methyl radical, [CH3] | 454 |
| C-O | CC[O] + Cc1[c][nH]nc1 | 442 |
| C-H | [CH2]COc1[nH]ncc1C + hydrogen atom, [H] | 430 |
| C-H | C[CH]Oc1[nH]ncc1C + hydrogen atom, [H] | 403 |
| N-H | CCOC1=C(C)C=N[N]1 + hydrogen atom, [H] | 382 |
| C-H | [CH2]c1cn[nH]c1OCC + hydrogen atom, [H] | 380 |
| C-C | methyl radical, [CH3] + [CH2]Oc1[nH]ncc1C | 375 |
| C-O | ethyl radical, [CH2]C + Cc1cn[nH]c1[O] | 218 |

### CCOc1[nH]ncc1NS(=O)(=O)c1nc(Cl)ccc1C

| bond | radicals formed | enthalpy of homolysis (kJ/mol) |
| --- | --- | --- |
| C-H | CCOc1[nH]n[c]c1NS(=O)(=O)c1nc(Cl)ccc1C + hydrogen atom, [H] | 489 |
| C-H | CCOc1[nH]ncc1NS(=O)(=O)c1nc(Cl)[c]cc1C + hydrogen atom, [H] | 481 |
| C-H | CCOc1[nH]ncc1NS(=O)(=O)c1nc(Cl)c[c]c1C + hydrogen atom, [H] | 472 |
| C-N | CCOc1[c]cn[nH]1 + Cc1ccc(Cl)nc1S([NH])(=O)=O | 462 |
| C-O | CC[O] + Cc1ccc(Cl)nc1S(=O)(=O)Nc1[c][nH]nc1 | 456 |
| C-C | CCOc1[nH]ncc1NS(=O)(=O)c1[c]ccc(Cl)n1 + methyl radical, [CH3] | 446 |
| C-H | [CH2]COc1[nH]ncc1NS(=O)(=O)c1nc(Cl)ccc1C + hydrogen atom, [H] | 431 |
| C-H | C[CH]Oc1[nH]ncc1NS(=O)(=O)c1nc(Cl)ccc1C + hydrogen atom, [H] | 410 |
| C-Cl | CCOc1[nH]ncc1NS(=O)(=O)c1n[c]ccc1C + chlorine atom, [Cl] | 392 |
| C-H | [CH2]c1ccc(Cl)nc1S(=O)(=O)Nc1cn[nH]c1OCC + hydrogen atom, [H] | 392 |
| C-C | methyl radical, [CH3] + [CH2]Oc1[nH]ncc1NS(=O)(=O)c1nc(Cl)ccc1C | 386 |
| N-H | CCOC1=C(NS(=O)(=O)c2nc(Cl)ccc2C)C=N[N]1 + hydrogen atom, [H] | 383 |
| N-H | CCOc1[nH]ncc1[N]S(=O)(=O)c1nc(Cl)ccc1C + hydrogen atom, [H] | 360 |
| C-S | CCOc1[nH]ncc1N[S](=O)=O + Cc1[c]nc(Cl)cc1 | 331 |
| N-S | CCOc1[nH]ncc1[NH] + Cc1ccc(Cl)nc1[S](=O)=O | 257 |
| C-O | ethyl radical, [CH2]C + Cc1ccc(Cl)nc1S(=O)(=O)Nc1cn[nH]c1[O] | 219 |

### CCOc1c(C(=O)Nc2ccc[nH]2)n[nH]c1NC

| bond | radicals formed | enthalpy of homolysis (kJ/mol) |
| --- | --- | --- |
| C-N | CCOc1c(C([NH])=O)n[nH]c1NC + [c]1ccc[nH]1 | 513 |
| C-H | CCOc1c(C(=O)Nc2cc[c][nH]2)n[nH]c1NC + hydrogen atom, [H] | 503 |
| C-H | CCOc1c(C(=O)Nc2[c]cc[nH]2)n[nH]c1NC + hydrogen atom, [H] | 502 |
| C-H | CCOc1c(C(=O)Nc2c[c]c[nH]2)n[nH]c1NC + hydrogen atom, [H] | 499 |
| C-C | CCOc1[c]n[nH]c1NC + O=[C]Nc1ccc[nH]1 | 466 |
| C-N | CCOc1[c][nH]nc1C(=O)Nc1ccc[nH]1 + C[NH] | 450 |
| C-O | CC[O] + CNc1[c]c(C(=O)Nc2ccc[nH]2)n[nH]1 | 438 |
| C-H | [CH2]COc1c(C(=O)Nc2ccc[nH]2)n[nH]c1NC + hydrogen atom, [H] | 429 |
| C-H | C[CH]Oc1c(C(=O)Nc2ccc[nH]2)n[nH]c1NC + hydrogen atom, [H] | 405 |
| C-H | [CH2]Nc1[nH]nc(C(=O)Nc2ccc[nH]2)c1OCC + hydrogen atom, [H] | 385 |
| C-C | methyl radical, [CH3] + [CH2]Oc1c(C(=O)Nc2ccc[nH]2)n[nH]c1NC | 378 |
| N-H | CCOc1c(C(=O)[N]c2ccc[nH]2)n[nH]c1NC + hydrogen atom, [H] | 369 |
| N-H | CCOc1c(C(=O)NC2=CC=C[N]2)n[nH]c1NC + hydrogen atom, [H] | 357 |
| N-H | CCOc1c(C(=O)Nc2ccc[nH]2)n[nH]c1[N]C + hydrogen atom, [H] | 343 |
| N-H | CCOC1=C(NC)[N]N=C1C(=O)Nc1ccc[nH]1 + hydrogen atom, [H] | 342 |
| C-N | CCOc1c([C]=O)n[nH]c1NC + [NH]c1ccc[nH]1 | 333 |
| C-N | CCOc1c(C(=O)Nc2ccc[nH]2)n[nH]c1[NH] + methyl radical, [CH3] | 265 |
| C-O | ethyl radical, [CH2]C + CNc1[nH]nc(C(=O)Nc2ccc[nH]2)c1[O] | 220 |